# Reaction energies (calculated, gas phase, 298.15 K, ±0.6 kcal/mol)

reaction: type, ΔH (kcal/mol)
O=[N+]([O-])c1nsnc1Cl + 3 [H][H] ⇌ Nc1nsnc1Cl + 2 O: reduction of the nitro group with hydrogen, -126.1